## Enthalpies of isomers of C16H16O2 (calculated, isolated molecules, 298.15 K, machine-learned potential, ±0.012 eV)

| isomer | relative enthalpy (eV) |
| --- | --- |
| COc1ccc(/C=C\OCc2ccccc2)cc1 | 0.000 |
| COc1ccc(/C=C/OCc2ccccc2)cc1 | 0.014 |